# Conformers (computed, isolated molecules, atoms numbered as in the SMILES, hydrogens last, machine-learned potential, ±0.1 kcal/mol)

## C[Si](C)(C)c1nsnc1N[C@@H]1CC[C@H]2NCCCC[C@@H]2S1

conformer: shape | ΔE (kcal/mol)
1: C1-Si2-C5-N6 119°; N8-C9-N10-C11 14°; C9-N10-C11-C12 -85°; N10 on C11 equatorial; N15 on C14 equatorial; C19 on C20 equatorial | 0.00
2: C1-Si2-C5-N6 89°; N8-C9-N10-C11 22°; C9-N10-C11-C12 -161°; N10 on C11 equatorial; N15 on C14 equatorial; C19 on C20 equatorial | 0.12
3: C1-Si2-C5-N6 21°; N8-C9-N10-C11 127°; C9-N10-C11-C12 -70°; N10 on C11 equatorial; N15 on C14 equatorial; C19 on C20 equatorial | 1.29
4: C1-Si2-C5-N6 -19°; N8-C9-N10-C11 -131°; C9-N10-C11-C12 -174°; N10 on C11 equatorial; N15 on C14 equatorial; C19 on C20 equatorial | 1.44
5: C1-Si2-C5-N6 122°; N8-C9-N10-C11 13°; C9-N10-C11-C12 -91°; N10 on C11 equatorial; N15 on C14 equatorial; C19 on C20 equatorial | 1.78

## C[Si](C)(C)c1nsnc1N[C@@H]1CC[C@H]2NCCCC[C@H]2S1

1: C1-Si2-C5-N6 120°; N8-C9-N10-C11 24°; C9-N10-C11-C12 -160°; N10 on C11 equatorial; N15 on C14 equatorial; C19 on C20 axial | 0.00
2: C1-Si2-C5-N6 -5°; N8-C9-N10-C11 21°; C9-N10-C11-C12 -167°; N10 on C11 axial; N15 on C14 axial; C19 on C20 equatorial | 0.56
3: C1-Si2-C5-N6 141°; N8-C9-N10-C11 -20°; C9-N10-C11-C12 72° | 1.14
4: C1-Si2-C5-N6 4°; N8-C9-N10-C11 25°; C9-N10-C11-C12 -161° | 2.75

## N[C@@](O)(CC(F)F)C1CCC1

1: H12-N1-C2-O3 -166°; N1-C2-O3-H14 36°; N1-C2-C4-C5 77°; C2-C4-C5-F6 -178°; N1-C2-C8-C9 65° | 0.00
2: H12-N1-C2-O3 55°; N1-C2-O3-H14 63°; N1-C2-C4-C5 -50°; C2-C4-C5-F6 -179°; N1-C2-C8-C9 -56° | 0.39
3: H12-N1-C2-O3 -166°; N1-C2-O3-H14 35°; N1-C2-C4-C5 -172°; C2-C4-C5-F6 163°; N1-C2-C8-C9 47° | 0.65
4: H12-N1-C2-O3 54°; N1-C2-O3-H14 66°; N1-C2-C4-C5 -49°; C2-C4-C5-F6 -64°; N1-C2-C8-C9 -61° | 1.01
5: H12-N1-C2-O3 173°; N1-C2-O3-H14 64°; N1-C2-C4-C5 -48°; C2-C4-C5-F6 -62°; N1-C2-C8-C9 53° | 1.28